# Bond strengths of CC(=O)NC(C)OO, calculated (gas phase, 298.15 K, some bonds left out, from a machine-learned potential, ±0.5 kcal/mol)

bond: radicals formed, bond dissociation enthalpy (kcal/mol)
O-O: CC(=O)NC(C)[O] + [OH] (hydroxyl radical), 45.9
C-O: C[CH]NC(C)=O + [O]O, 70.0
O-H: CC(=O)NC(C)O[O] + [H] (hydrogen atom), 87.4
C-C: [CH3] (methyl radical) + CC(N[C]=O)OO, 89.8
C-N: C[C]=O (acetyl radical) + CC([NH])OO, 96.9
C-H: [CH2]C(=O)NC(C)OO + [H] (hydrogen atom), 98.6
C-H: [CH2]C(NC(C)=O)OO + [H] (hydrogen atom), 103.5
N-H: CC(=O)[N]C(C)OO + [H] (hydrogen atom), 108.2